**Enthalpies of homolysis (computed, gas phase, 298.15 K, some bonds left out, ±0.02 eV)**

N#Cc1ccc(C2CNC2=O)cc1

bond: radicals formed | enthalpy of homolysis (eV)
C-H: N#Cc1ccc([C]2CNC2=O)cc1 + hydrogen atom, [H] | 3.744
C-H: N#Cc1ccc(C2[CH]NC2=O)cc1 + hydrogen atom, [H] | 4.251
C-C: N#Cc1cc[c]cc1 + O=C1[CH]CN1 | 4.509
N-H: N#Cc1ccc(C2C[N]C2=O)cc1 + hydrogen atom, [H] | 4.721
C-H: N#Cc1c[c]c(C2CNC2=O)cc1 + hydrogen atom, [H] | 4.895
C-H: N#Cc1[c]cc(C2CNC2=O)cc1 + hydrogen atom, [H] | 4.961
C-C: [C]#N + O=C1NCC1c1cc[c]cc1 | 5.810

2-propynylpyridine, CC#Cc1ccccn1

C-H: [CH2]C#Cc1ccccn1 + hydrogen atom, [H] | 3.851
C-H: CC#Cc1ccc[c]n1 + hydrogen atom, [H] | 4.642
C-H: CC#Cc1c[c]ccn1 + hydrogen atom, [H] | 4.861
C-H: CC#Cc1cc[c]cn1 + hydrogen atom, [H] | 4.923
C-H: CC#Cc1[c]cccn1 + hydrogen atom, [H] | 4.927
C-C: [C]#CC + [c]1ccccn1 | 5.774